Heats of reaction (calculated, isolated molecules, 298.15 K, machine-learned potential, ±0.03 eV)

{"reaction": "CP(C)C(O)COP(=O)(O)O + ClCl -> CP(C)C(O)(Cl)COP(=O)(O)O + Cl", "delta_h_ev": -1.393, "delta_g_ev": -1.352}
{"reaction": "CP(C)C(O)COP(=O)(O)O + C -> CCOP(=O)(O)O + CP(C)CO", "delta_h_ev": 0.489, "delta_g_ev": 0.277}
{"reaction": "C#CCCCSC + [H][H] -> C=CCCCSC", "delta_h_ev": -1.707, "delta_g_ev": -1.330}
{"reaction": "C#CCCCSC + ClCl -> C#CCCC(Cl)SC + Cl", "delta_h_ev": -1.321, "delta_g_ev": -1.291}
{"reaction": "Fc1ccc(C2C=CC=CC=C2)cc1 + Cl -> Fc1ccc(C2C=CC=CCC2Cl)cc1", "delta_h_ev": -0.560, "delta_g_ev": -0.078}
{"reaction": "Fc1ccc(C2C=CC=CC=C2)cc1 + BrBr -> Fc1ccc(C2C=CC=CC(Br)C2Br)cc1", "delta_h_ev": -1.130, "delta_g_ev": -0.615}
{"reaction": "C=CCOC(=O)NCC(N)=O + Cl -> NC(=O)CNC(=O)OCCCCl", "delta_h_ev": -0.704, "delta_g_ev": -0.222}
{"reaction": "C=CCOC(=O)NCC(N)=O + Br -> CC(Br)COC(=O)NCC(N)=O", "delta_h_ev": -0.882, "delta_g_ev": -0.394}
{"reaction": "COC(=O)COC(=O)c1cccc([N+](=O)[O-])c1 + ClCl -> COC(=O)COC(=O)c1ccc(Cl)c([N+](=O)[O-])c1 + Cl", "delta_h_ev": -0.960, "delta_g_ev": -0.935}
{"reaction": "COC(=O)COC(=O)c1cccc([N+](=O)[O-])c1 + ClCl -> COC(=O)COC(=O)c1cccc([N+](=O)[O-])c1Cl + Cl", "delta_h_ev": -0.729, "delta_g_ev": -0.709}
{"reaction": "Nc1ccc(CO)[nH]1 + ClCl -> Nc1cc(Cl)c(CO)[nH]1 + Cl", "delta_h_ev": -1.214, "delta_g_ev": -1.194}
{"reaction": "Nc1ccc(CO)[nH]1 + O[N+](=O)[O-] -> Nc1[nH]c(CO)cc1[N+](=O)[O-] + O", "delta_h_ev": -1.579, "delta_g_ev": -1.483}
{"reaction": "O=S(=O)(CCO)NCCl -> O=CCS(=O)(=O)NCCl + [H][H]", "delta_h_ev": 0.877, "delta_g_ev": 0.503}
{"reaction": "O=S(=O)(CCO)NCCl + ClCl -> O=S(=O)(CC(O)Cl)NCCl + Cl", "delta_h_ev": -1.467, "delta_g_ev": -1.400}
{"reaction": "CN(C)c1ccnc(C(C)(C)C)n1 + ClCl -> CN(C)c1nc(C(C)(C)C)ncc1Cl + Cl", "delta_h_ev": -1.030, "delta_g_ev": -0.985}
{"reaction": "CN(C)c1ccnc(C(C)(C)C)n1 + ClCl -> CN(C)c1cc(Cl)nc(C(C)(C)C)n1 + Cl", "delta_h_ev": -1.375, "delta_g_ev": -1.358}
{"reaction": "CS(=O)(=O)c1ccc(C2CC2)nn1 + ClCl -> O=S(=O)(CCl)c1ccc(C2CC2)nn1 + Cl", "delta_h_ev": -0.997, "delta_g_ev": -0.961}
{"reaction": "CS(=O)(=O)c1ccc(C2CC2)nn1 + [H][H] -> CCCc1ccc(S(C)(=O)=O)nn1", "delta_h_ev": -1.488, "delta_g_ev": -1.164}
{"reaction": "COC(C)(C)CS(C)(=O)=O + ClCl -> COC(C)(C)C(Cl)S(C)(=O)=O + Cl", "delta_h_ev": -1.009, "delta_g_ev": -0.977}
{"reaction": "COC(C)(C)CS(C)(=O)=O + C -> COC(C)(C)C + CS(C)(=O)=O", "delta_h_ev": 0.090, "delta_g_ev": -0.015}
{"reaction": "CS(=O)(=O)c1ccc(O)cn1 + O[N+](=O)[O-] -> CS(=O)(=O)c1ncc(O)cc1[N+](=O)[O-] + O", "delta_h_ev": -0.799, "delta_g_ev": -0.728}
{"reaction": "CS(=O)(=O)c1ccc(O)cn1 + O[N+](=O)[O-] -> CS(=O)(=O)c1cc([N+](=O)[O-])c(O)cn1 + O", "delta_h_ev": -1.256, "delta_g_ev": -1.169}
{"reaction": "C#CCC(C)CCO -> C#CCC(C)CC=O + [H][H]", "delta_h_ev": 0.698, "delta_g_ev": 0.322}
{"reaction": "C#CCC(C)CCO + C -> C#CC + CC(C)CCO", "delta_h_ev": 0.143, "delta_g_ev": 0.074}